# Computed geometry (gas phase, Å, at the energy minimum)

## C[Si](C)(C)[C@H]1C[C@H]1CF, C7H15FSi

Rotational constants (GHz): 1.773, 1.016, 0.847

24
C[Si](C)(C)[C@H]1C[C@H]1CF
C 0.7159 1.0979 1.9779
Si 0.8757 0.2377 0.3311
C 0.9198 -1.6143 0.5937
C 2.4628 0.7617 -0.5074
C -0.5193 0.7885 -0.7788
C -1.0290 0.0083 -1.9704
C -1.9387 0.2640 -0.8042
C -2.3393 -0.8942 0.0438
F -2.3703 -0.5359 1.3928
H 1.5472 0.8430 2.6374
H 0.7079 2.1822 1.8571
H -0.2126 0.8062 2.4691
H 0.1276 -1.9472 1.2643
H 1.8734 -1.8860 1.0506
H 0.8395 -2.1691 -0.3424
H 2.4801 1.8398 -0.6749
H 2.5794 0.2729 -1.4758
H 3.3305 0.5069 0.1034
H -0.4808 1.8586 -0.9612
H -0.6684 -1.0036 -2.1003
H -1.2200 0.5383 -2.8908
H -2.7100 1.0082 -0.9483
H -3.3376 -1.2470 -0.2133
H -1.6340 -1.7171 -0.0536

## C[Si](C)(C)[C@H]1C[C@@H]1CF, C7H15FSi

Rotational constants (GHz): 2.019, 0.774, 0.694

24
C[Si](C)(C)[C@H]1C[C@@H]1CF
C 1.4722 1.4152 1.3139
Si 1.0658 0.3138 -0.1364
C 1.6929 -1.4195 0.1787
C 1.8505 0.9852 -1.6931
C -0.7798 0.2701 -0.3554
C -1.4711 -0.8756 -1.0619
C -1.6374 -0.7060 0.4171
C -2.9597 -0.2456 0.9229
F -2.8029 0.5031 2.0867
H 1.1004 2.4271 1.1465
H 1.0080 1.0406 2.2271
H 2.5484 1.4781 1.4807
H 2.7772 -1.4044 0.3010
H 1.2680 -1.8493 1.0865
H 1.4680 -2.0907 -0.6515
H 1.4860 1.9895 -1.9144
H 1.6199 0.3516 -2.5507
H 2.9360 1.0393 -1.5981
H -1.2583 1.2332 -0.5081
H -0.8730 -1.7065 -1.4066
H -2.3174 -0.6399 -1.6916
H -1.1297 -1.4216 1.0509
H -3.4492 0.3933 0.1864
H -3.6149 -1.0811 1.1694

## N#C[C@H]1C[C@H](B(O)O)N1, C4H7BN2O2

Rotational constants (GHz): 4.341, 0.853, 0.794

16
N#C[C@H]1C[C@H](B(O)O)N1
N -1.9014 -0.5761 3.1251
C -0.9670 -0.3648 2.4760
C 0.1891 -0.0648 1.6234
C 0.3410 -1.0707 0.4602
C -0.4054 -0.0262 -0.4154
B 0.2232 0.3227 -1.8199
O 1.0878 1.3655 -1.9084
O -0.0698 -0.4400 -2.9043
N -0.0774 1.0015 0.6315
H 1.0575 0.1130 2.2544
H -0.1261 -2.0407 0.5867
H 1.3850 -1.1893 0.1815
H -1.4710 -0.2643 -0.4519
H 1.1705 1.7662 -1.0332
H 0.4028 -0.1517 -3.6883
H -0.8390 1.6195 0.8826

## Cc1ccc([C@H]2NC(=O)[C@H]2Br)cc1, C10H10BrNO

Rotational constants (GHz): 1.065, 0.376, 0.325

23
Cc1ccc([C@H]2NC(=O)[C@H]2Br)cc1
C -0.1039 0.1741 3.8057
C 0.0954 0.0960 2.3188
C 0.9973 0.9379 1.6702
C 1.1606 0.8814 0.2915
C 0.4176 -0.0126 -0.4744
C 0.5756 -0.0104 -1.9635
N 0.1756 -1.2320 -2.6626
C -0.7957 -0.6678 -3.4438
O -1.5394 -1.1007 -4.2769
C -0.5051 0.7165 -2.8364
Br -1.9791 1.5494 -1.9442
C -0.4823 -0.8596 0.1666
C -0.6348 -0.8065 1.5462
H -0.9209 0.8544 4.0487
H -0.3527 -0.8013 4.2200
H 0.7917 0.5401 4.3040
H 1.5835 1.6392 2.2496
H 1.8724 1.5391 -0.1919
H 1.5794 0.3236 -2.2311
H 0.5704 -2.1579 -2.6671
H -0.1048 1.4329 -3.5456
H -1.0662 -1.5606 -0.4141
H -1.3346 -1.4754 2.0302

## Cc1ccc([C@H]2NC(=O)[C@@H]2Br)cc1, C10H10BrNO

Rotational constants (GHz): 1.221, 0.283, 0.246

23
Cc1ccc([C@H]2NC(=O)[C@@H]2Br)cc1
C -0.3882 -3.0726 2.2747
C -0.2968 -1.7963 1.4875
C 0.8386 -1.5067 0.7285
C 0.9234 -0.3399 -0.0184
C -0.1307 0.5732 -0.0225
C -0.0807 1.8168 -0.8569
N 1.2435 2.4088 -1.0646
C 1.2385 2.3431 -2.4307
O 2.0046 2.7002 -3.2794
C -0.1241 1.6251 -2.4021
Br -1.5343 2.5304 -3.3338
C -1.2633 0.2937 0.7360
C -1.3444 -0.8785 1.4802
H -1.1432 -2.9986 3.0547
H 0.5650 -3.3143 2.7417
H -0.6588 -3.9066 1.6263
H 1.6687 -2.2016 0.7280
H 1.8168 -0.1310 -0.5926
H -0.8228 2.5404 -0.5208
H 1.9101 2.8019 -0.4211
H -0.1062 0.5921 -2.7326
H -2.0858 0.9976 0.7483
H -2.2301 -1.0770 2.0695

## NS(=O)(=O)[C@H]1CCOC1, C4H9NO3S

Rotational constants (GHz): 2.833, 1.079, 0.976

18
NS(=O)(=O)[C@H]1CCOC1
N -2.2736 0.7294 -0.9799
S -0.6943 1.1691 -0.8134
O -0.5929 1.9518 0.3798
O -0.2380 1.6696 -2.0709
C 0.1097 -0.3832 -0.5226
C 1.5842 -0.1491 -0.1398
C 1.5902 -0.4963 1.3442
O 0.6379 -1.5440 1.4617
C -0.4757 -1.1313 0.6934
H -2.8489 1.1782 -0.2819
H -2.6022 0.9006 -1.9193
H 0.0044 -0.9427 -1.4485
H 2.2133 -0.8402 -0.6952
H 1.9183 0.8659 -0.3438
H 1.2799 0.3666 1.9405
H 2.5438 -0.8686 1.7064
H -1.1130 -0.4636 1.2801
H -1.0431 -2.0121 0.4092